Bonds broken and formed (computed, isolated molecules, 298.15 K, bond dissociation enthalpies in kJ/mol, machine-learned potential, ±2 kJ/mol)

CC(C)COC(=O)NCN + hydrogen sulfide (S) -> CC(C)CS + NCNC(=O)O; broken C-O in CC(C)COC(=O)NCN 379.5, S-H in hydrogen sulfide (S) 380.5; formed C-S in CC(C)CS 313.9, O-H in NCNC(=O)O 463.0; ΔH 760.0 - 776.9 = -16.9 kJ/mol

N#Cc1ccnc(CO)n1 + water (O) -> N#CO + OCc1ncccn1; broken C-C in N#Cc1ccnc(CO)n1 514.5, O-H in water (O) 496.4; formed C-O in N#CO 491.9, C-H in OCc1ncccn1 447.0; ΔH 1010.9 - 938.9 = 72.0 kJ/mol

CC(C)CC(C=O)C(=O)O + hydrogen ([H][H]) -> formic acid (O=CO) + CC(C)CCC=O; broken C-C in CC(C)CC(C=O)C(=O)O 334.3, H-H in hydrogen ([H][H]) 435.4; formed C-H in formic acid (O=CO) 411.6, C-H in CC(C)CCC=O 375.7; ΔH 769.7 - 787.3 = -17.6 kJ/mol